Bond strengths (computed, isolated molecules, 298.15 K, machine-learned potential, ±2 kJ/mol)

O=[N+]([O-])C1CCNC1:

| bond | radicals formed | bond dissociation enthalpy (kJ/mol) |
| --- | --- | --- |
| C-H | O=[N+]([O-])[C]1CCNC1 + [H] | 391.6 |
| C-H | O=[N+]([O-])C1[CH]CNC1 + [H] | 414.1 |
| C-H | O=[N+]([O-])C1C[CH]NC1 + [H] | 384.9 |
| N-H | O=[N+]([O-])C1CC[N]C1 + [H] | 387.6 |
| C-H | O=[N+]([O-])C1[CH]NCC1 + [H] | 368.1 |
| C-N | O=[N+][O-] + [CH]1CCNC1 | 254.4 |

O=[N+]([O-])N1CCC(F)C1:

| bond | radicals formed | bond dissociation enthalpy (kJ/mol) |
| --- | --- | --- |
| C-F | O=[N+]([O-])N1C[CH]CC1 + [F] | 471.8 |
| C-H | O=[N+]([O-])N1[CH]CC(F)C1 + [H] | 389.9 |
| C-H | O=[N+]([O-])N1C[CH]C(F)C1 + [H] | 419.4 |
| C-H | O=[N+]([O-])N1CC[C](F)C1 + [H] | 420.8 |
| C-H | O=[N+]([O-])N1[CH]C(F)CC1 + [H] | 385.7 |
| N-N | O=[N+][O-] + FC1CC[N]C1 | 192.6 |